Conformers (computed, gas phase, atoms numbered as in the SMILES, hydrogens last, ±0.4 kJ/mol)

**C=Cc1ccncc1NC(C)=O**

conformer	shape	energy above the lowest (kJ/mol)
1	C1-C2-C3-C4 -137°; C7-C8-N9-C10 16°; C8-N9-C10-C11 179°	0.00
2	C1-C2-C3-C4 -33°; C7-C8-N9-C10 -116°; C8-N9-C10-C11 171°	0.20
3	C1-C2-C3-C4 -22°; C7-C8-N9-C10 119°; C8-N9-C10-C11 -173°	0.87
4	C1-C2-C3-C4 23°; C7-C8-N9-C10 -104°; C8-N9-C10-C11 -4°	1.36
5	C1-C2-C3-C4 -32°; C7-C8-N9-C10 -53°; C8-N9-C10-C11 -2°	2.05

**C=Cc1ccncc1OC(C)=O**

conformer	shape	energy above the lowest (kJ/mol)
1	C1-C2-C3-C4 -22°; C7-C8-O9-C10 103°; C8-O9-C10-C11 -179°	0.00
2	C1-C2-C3-C4 19°; C7-C8-O9-C10 -87°; C8-O9-C10-C11 -179°	0.41
3	C1-C2-C3-C4 7°; C7-C8-O9-C10 70°; C8-O9-C10-C11 -178°	1.36
4	C1-C2-C3-C4 -151°; C7-C8-O9-C10 -102°; C8-O9-C10-C11 -177°	2.61
5	C1-C2-C3-C4 25°; C7-C8-O9-C10 -100°; C8-O9-C10-C11 5°	13.73

**C=Cc1ccncc1S(C)(=O)=O**

conformer	shape	energy above the lowest (kJ/mol)
1	C1-C2-C3-C4 35°; C7-C8-S9-C10 -109°	0.00
2	C1-C2-C3-C4 -133°; C7-C8-S9-C10 -119°	13.43
3	C1-C2-C3-C4 29°; C7-C8-S9-C10 -1°	13.45